# Enthalpies of isomers of C16H15N3O4S, computed (gas phase, 298.15 K, from a machine-learned potential, ±1.4 kJ/mol)

| isomer | enthalpy above the lowest of these (kJ/mol) |
| --- | --- |
| COC(=O)C[C@@H](Oc1nccnn1)[C@H](O)c1scc2ccccc12 | 0 |
| COC(=O)C[C@@H](Oc1nccnn1)[C@@H](O)c1scc2ccccc12 | 2 |